Calculated enthalpies of homolysis (gas phase, 298.15 K, ±0.02 eV):

CC(=O)Oc1nc(C(C)=O)cs1:

bond	radicals formed	enthalpy of homolysis (eV)
C-O	acetyl radical, C[C]=O + CC(=O)c1csc([O])n1	2.836
C-C	CC(=O)Oc1nc([C]=O)cs1 + methyl radical, [CH3]	3.834
C-C	methyl radical, [CH3] + CC(=O)c1csc(O[C]=O)n1	4.108
C-H	[CH2]C(=O)c1csc(OC(C)=O)n1 + hydrogen atom, [H]	4.151
C-O	CC([O])=O + CC(=O)c1cs[c]n1	4.240
C-H	[CH2]C(=O)Oc1nc(C(C)=O)cs1 + hydrogen atom, [H]	4.281
C-C	CC(=O)Oc1n[c]cs1 + acetyl radical, C[C]=O	4.398
C-H	CC(=O)Oc1nc(C(C)=O)[c]s1 + hydrogen atom, [H]	5.202

CC(=O)Oc1nc(C(C)C)cs1:

bond	radicals formed	enthalpy of homolysis (eV)
C-O	acetyl radical, C[C]=O + CC(C)c1csc([O])n1	2.796
C-C	C[CH]c1csc(OC(C)=O)n1 + methyl radical, [CH3]	3.354
C-H	C[C](C)c1csc(OC(C)=O)n1 + hydrogen atom, [H]	3.876
C-C	methyl radical, [CH3] + CC(C)c1csc(O[C]=O)n1	4.137
C-H	[CH2]C(=O)Oc1nc(C(C)C)cs1 + hydrogen atom, [H]	4.254
C-O	CC([O])=O + CC(C)c1cs[c]n1	4.278
C-H	[CH2]C(C)c1csc(OC(C)=O)n1 + hydrogen atom, [H]	4.450
C-C	CC(=O)Oc1n[c]cs1 + isopropyl radical, C[CH]C	4.643
C-H	CC(=O)Oc1nc(C(C)C)[c]s1 + hydrogen atom, [H]	5.121

CC(=O)Oc1nc(C(N)=O)cs1:

bond	radicals formed	enthalpy of homolysis (eV)
C-O	acetyl radical, C[C]=O + NC(=O)c1csc([O])n1	2.808
C-C	methyl radical, [CH3] + NC(=O)c1csc(O[C]=O)n1	4.109
C-O	CC([O])=O + NC(=O)c1cs[c]n1	4.249
C-H	[CH2]C(=O)Oc1nc(C(N)=O)cs1 + hydrogen atom, [H]	4.282
C-N	CC(=O)Oc1nc([C]=O)cs1 + amino radical, [NH2]	4.503
C-C	CC(=O)Oc1n[c]cs1 + N[C]=O	4.618
N-H	CC(=O)Oc1nc(C([NH])=O)cs1 + hydrogen atom, [H]	5.038
C-H	CC(=O)Oc1nc(C(N)=O)[c]s1 + hydrogen atom, [H]	5.224

CC(=O)Oc1nc(C)cs1:

bond	radicals formed	enthalpy of homolysis (eV)
C-O	acetyl radical, C[C]=O + Cc1csc([O])n1	2.734
C-H	[CH2]c1csc(OC(C)=O)n1 + hydrogen atom, [H]	3.858
C-C	methyl radical, [CH3] + Cc1csc(O[C]=O)n1	4.076
C-O	CC([O])=O + Cc1cs[c]n1	4.218
C-H	[CH2]C(=O)Oc1nc(C)cs1 + hydrogen atom, [H]	4.280
C-C	CC(=O)Oc1n[c]cs1 + methyl radical, [CH3]	4.661
C-H	CC(=O)Oc1nc(C)[c]s1 + hydrogen atom, [H]	5.128

CC(=O)Oc1nc(CN)cs1:

bond	radicals formed	enthalpy of homolysis (eV)
C-O	acetyl radical, C[C]=O + NCc1csc([O])n1	2.760
C-N	[CH2]c1csc(OC(C)=O)n1 + amino radical, [NH2]	3.189
C-H	CC(=O)Oc1nc([CH]N)cs1 + hydrogen atom, [H]	3.505
C-C	methyl radical, [CH3] + NCc1csc(O[C]=O)n1	4.114
C-O	CC([O])=O + NCc1cs[c]n1	4.252
C-H	[CH2]C(=O)Oc1nc(CN)cs1 + hydrogen atom, [H]	4.256
N-H	CC(=O)Oc1nc(C[NH])cs1 + hydrogen atom, [H]	4.323
C-C	CC(=O)Oc1n[c]cs1 + [CH2]N	4.358
C-H	CC(=O)Oc1nc(CN)[c]s1 + hydrogen atom, [H]	5.133

CC(=O)Oc1nc(CO)cs1:

bond	radicals formed	enthalpy of homolysis (eV)
C-O	acetyl radical, C[C]=O + [O]c1nc(CO)cs1	2.735
C-O	[CH2]c1csc(OC(C)=O)n1 + hydroxyl radical, [OH]	3.501
C-H	CC(=O)Oc1nc([CH]O)cs1 + hydrogen atom, [H]	3.546
C-C	methyl radical, [CH3] + O=[C]Oc1nc(CO)cs1	4.096
C-O	CC([O])=O + OCc1cs[c]n1	4.238
C-H	[CH2]C(=O)Oc1nc(CO)cs1 + hydrogen atom, [H]	4.286
C-C	CC(=O)Oc1n[c]cs1 + [CH2]O	4.485
O-H	CC(=O)Oc1nc(C[O])cs1 + hydrogen atom, [H]	4.575
C-H	CC(=O)Oc1nc(CO)[c]s1 + hydrogen atom, [H]	5.146

CC(=O)Oc1nc(Cc2ccccc2)cs1:

bond	radicals formed	enthalpy of homolysis (eV)
C-O	acetyl radical, C[C]=O + [O]c1nc(Cc2ccccc2)cs1	2.767
C-H	CC(=O)Oc1nc([CH]c2ccccc2)cs1 + hydrogen atom, [H]	3.502
C-C	[CH2]c1csc(OC(C)=O)n1 + phenyl radical, [c]1ccccc1	3.942
C-C	methyl radical, [CH3] + O=[C]Oc1nc(Cc2ccccc2)cs1	4.101
C-C	CC(=O)Oc1n[c]cs1 + benzyl radical, [CH2]c1ccccc1	4.160
C-O	CC([O])=O + [c]1nc(Cc2ccccc2)cs1	4.244
C-H	[CH2]C(=O)Oc1nc(Cc2ccccc2)cs1 + hydrogen atom, [H]	4.304
C-H	CC(=O)Oc1nc(Cc2[c]cccc2)cs1 + hydrogen atom, [H]	4.874
C-H	CC(=O)Oc1nc(Cc2c[c]ccc2)cs1 + hydrogen atom, [H]	4.876
C-H	CC(=O)Oc1nc(Cc2cc[c]cc2)cs1 + hydrogen atom, [H]	4.891
C-H	CC(=O)Oc1nc(Cc2ccccc2)[c]s1 + hydrogen atom, [H]	5.120

CC(=O)Oc1nc(N)cs1:

bond	radicals formed	enthalpy of homolysis (eV)
C-O	acetyl radical, C[C]=O + Nc1csc([O])n1	2.408
N-H	CC(=O)Oc1nc([NH])cs1 + hydrogen atom, [H]	3.826
C-C	methyl radical, [CH3] + Nc1csc(O[C]=O)n1	4.080
C-O	CC([O])=O + Nc1cs[c]n1	4.243
C-H	[CH2]C(=O)Oc1nc(N)cs1 + hydrogen atom, [H]	4.280
C-N	CC(=O)Oc1n[c]cs1 + amino radical, [NH2]	4.660
C-H	CC(=O)Oc1nc(N)[c]s1 + hydrogen atom, [H]	4.890